Calculated electron affinities of radicals (isolated molecules, 298.15 K, ±0.5 kcal/mol)

| radical | anion | electron affinity (kcal/mol) |
| --- | --- | --- |
| [NH]Cc1c[nH]c2cc(Br)ccc12 | [NH-]Cc1c[nH]c2cc(Br)ccc12 | 24.4 |
| NC1CC[C](C(=O)O)C1 | NC1CC[C-](C(=O)O)C1 | 34.7 |
| [CH2]C(=O)OOCc1ccc(OC)cc1 | [CH2-]C(=O)OOCc1ccc(OC)cc1 | 49.0 |
| O=C1[CH]C(F)CCN1Cl | O=C1[CH-]C(F)CCN1Cl | 56.7 |
| CN(C)C(=O)[CH]C#N | CN(C)C(=O)[CH-]C#N | 59.1 |
| [CH2]S(=O)(=O)CC(=O)N(C)CCO | [CH2-]S(=O)(=O)CC(=O)N(C)CCO | 61.3 |
| CN(CC[O])C(=O)CS(C)(=O)=O | CN(CC[O-])C(=O)CS(C)(=O)=O | 63.0 |
| NCC1=C[N]c2cc(Br)ccc21 | NCc1c[n-]c2cc(Br)ccc12 | 63.8 |
| CN(CCO)C(=O)[CH]S(C)(=O)=O | CN(CCO)C(=O)[CH-]S(C)(=O)=O | 69.7 |
| [CH2]C(=O)Oc1cc(C#N)no1 | [CH2-]C(=O)Oc1cc(C#N)no1 | 70.8 |
| NC1CCC(C([O])=O)C1 | NC1CCC(C(=O)[O-])C1 | 80.7 |
| O=[N+]([O-])CS(=O)(=O)[N]CCO | O=[N+]([O-])CS(=O)(=O)[N-]CCO | 91.3 |